Geometry and vibrations (calculated, gas phase, Å, at the energy minimum):

C[C@@H]1CCC=C1CCO, C8H14O

Vibrational wavenumbers, cm⁻¹: 46, 90, 122, 182, 228, 242, 281, 352, 378, 388, 469, 571, 650, 680, 787, 819, 845, 890, 910, 936, 951, 977, 1012, 1054, 1059, 1097, 1102, 1116, 1171, 1207, 1212, 1219, 1254, 1293, 1320, 1330, 1356, 1360, 1374, 1387, 1409, 1435, 1478, 1488, 1501, 1507, 1508, 1523, 1692, 3006, 3026, 3030, 3034, 3036, 3054, 3082, 3092, 3103, 3104, 3107, 3110, 3183, 3786
Zero-point energy: 130.1 kcal/mol
Entropy at 298.15 K (vibrations below 60 cm^-1 counted as 60): 399.7 J/(mol K)
Rotational constants (GHz): 2.505, 1.146, 0.958

23
C[C@@H]1CCC=C1CCO
C -0.355 0.018 2.217
C -0.733 0.147 0.742
C -1.717 -0.947 0.288
C -0.837 -2.068 -0.293
C 0.407 -1.323 -0.698
C 0.468 -0.106 -0.146
C 1.551 0.907 -0.335
C 1.101 2.010 -1.289
O 0.812 1.505 -2.579
H 0.013 -0.988 2.427
H -1.218 0.205 2.855
H 0.427 0.724 2.494
H -1.150 1.143 0.576
H -2.364 -1.286 1.096
H -2.353 -0.551 -0.505
H -0.599 -2.829 0.456
H -1.316 -2.584 -1.124
H 1.187 -1.753 -1.313
H 1.818 1.361 0.623
H 2.445 0.434 -0.743
H 0.230 2.529 -0.874
H 1.896 2.742 -1.418
H 0.289 0.707 -2.458

CN(C)[C@@H]1O[C@H]1c1ccncc1, C9H12N2O

Vibrational wavenumbers, cm⁻¹: 41, 64, 83, 130, 206, 229, 247, 264, 273, 384, 389, 424, 463, 543, 602, 627, 675, 754, 766, 822, 857, 882, 893, 948, 983, 1005, 1008, 1071, 1078, 1088, 1101, 1117, 1128, 1150, 1188, 1229, 1240, 1243, 1264, 1283, 1337, 1361, 1389, 1440, 1444, 1464, 1495, 1500, 1510, 1515, 1530, 1536, 1613, 1651, 2991, 3002, 3089, 3100, 3131, 3136, 3142, 3150, 3171, 3175, 3190, 3208
Zero-point energy: 125.8 kcal/mol
Entropy at 298.15 K (vibrations below 60 cm^-1 counted as 60): 436.1 J/(mol K)
Rotational constants (GHz): 2.746, 0.458, 0.424

24
CN(C)[C@@H]1O[C@H]1c1ccncc1
C 0.375 0.586 2.890
N -0.659 -0.143 2.174
C -1.080 -1.329 2.911
C -0.360 -0.467 0.839
O 0.915 -1.075 0.505
C 0.613 0.233 -0.001
C 0.405 0.347 -1.466
C 0.385 1.592 -2.087
C 0.158 1.654 -3.456
N -0.036 0.581 -4.227
C -0.003 -0.608 -3.619
C 0.211 -0.779 -2.258
H 1.325 0.041 2.926
H 0.536 1.559 2.432
H 0.032 0.752 3.909
H -1.863 -1.842 2.356
H -0.253 -2.029 3.077
H -1.484 -1.027 3.876
H -1.188 -0.952 0.334
H 1.202 1.028 0.442
H 0.542 2.500 -1.520
H 0.134 2.612 -3.960
H -0.151 -1.469 -4.258
H 0.245 -1.765 -1.818

CO/C(Cc1ccc(C)cc1)=N/C[N+](=O)[O-], C11H14N2O3

Vibrational wavenumbers, cm⁻¹: 13, 25, 28, 45, 60, 70, 101, 143, 184, 213, 233, 259, 301, 333, 360, 367, 413, 430, 467, 502, 512, 574, 628, 653, 698, 718, 756, 780, 819, 851, 856, 873, 904, 935, 969, 988, 1010, 1041, 1053, 1066, 1088, 1132, 1151, 1185, 1196, 1206, 1222, 1238, 1244, 1267, 1298, 1330, 1348, 1352, 1380, 1405, 1419, 1445, 1481, 1492, 1492, 1497, 1502, 1507, 1514, 1555, 1618, 1624, 1665, 1710, 3040, 3055, 3064, 3073, 3107, 3125, 3130, 3148, 3164, 3165, 3168, 3178, 3182, 3185
Zero-point energy: 152.4 kcal/mol
Entropy at 298.15 K (vibrations below 60 cm^-1 counted as 60): 538.5 J/(mol K)
Rotational constants (GHz): 0.761, 0.322, 0.252

30
CO/C(Cc1ccc(C)cc1)=N/C[N+](=O)[O-]
C -2.867 -0.837 2.721
O -1.992 -1.406 1.742
C -0.772 -0.865 1.664
C 0.052 -1.535 0.594
C 0.183 -0.678 -0.644
C -0.938 -0.080 -1.220
C -0.816 0.695 -2.365
C 0.426 0.899 -2.969
C 0.553 1.763 -4.191
C 1.542 0.298 -2.392
C 1.423 -0.479 -1.243
N -0.459 0.110 2.422
C 0.852 0.646 2.304
N 1.851 -0.097 3.179
O 2.828 0.544 3.530
O 1.645 -1.271 3.429
H -3.789 -1.402 2.642
H -3.036 0.217 2.510
H -2.433 -0.934 3.712
H 1.036 -1.770 0.998
H -0.435 -2.479 0.351
H -1.913 -0.227 -0.772
H -1.698 1.146 -2.800
H -0.292 1.618 -4.862
H 0.579 2.819 -3.918
H 1.467 1.538 -4.738
H 2.515 0.436 -2.843
H 2.304 -0.937 -0.812
H 0.891 1.666 2.668
H 1.294 0.600 1.307